**Computed electron affinities of radicals (gas phase, 298.15 K, ±0.02 eV)**

radical	anion	electron affinity (eV)
C=CC1CCC(=O)[C](O)C1	C=CC1CCC(=O)[C-](O)C1	1.365
C=CC1C[CH]C(=O)C(O)C1	C=CC1C[CH-]C(=O)C(O)C1	2.114
C=CC1CCC(=O)C([O])C1	C=CC1CCC(=O)C([O-])C1	2.462